## Calculated bonds broken and formed (isolated molecules, 298.15 K, bond dissociation enthalpies in kJ/mol, machine-learned potential, ±2 kJ/mol)

Nc1cncc(Br)c1 + S (hydrogen sulfide) → Sc1cncc(Br)c1 + N (ammonia): ΔH 3.0 kJ/mol
  broken: C-N in Nc1cncc(Br)c1 437.4, S-H in S (hydrogen sulfide) 380.5
  formed: C-S in Sc1cncc(Br)c1 366.3, N-H in N (ammonia) 448.6

Nc1cncc(C(=O)O)c1 + Cl (hydrogen chloride) → Nc1cc(C(=O)O)cnc1Cl + [H][H] (hydrogen): ΔH 49.8 kJ/mol
  broken: C-H in Nc1cncc(C(=O)O)c1 445.7, Cl-H in Cl (hydrogen chloride) 431.1
  formed: C-Cl in Nc1cc(C(=O)O)cnc1Cl 391.6, H-H in [H][H] (hydrogen) 435.4

Nc1cncc(C(F)(F)F)c1 + Br (hydrogen bromide) → Nc1cncc(Br)c1 + FC(F)F (fluoroform): ΔH 35.8 kJ/mol
  broken: C-C in Nc1cncc(C(F)(F)F)c1 459.1, Br-H in Br (hydrogen bromide) 364.7
  formed: C-Br in Nc1cncc(Br)c1 341.9, C-H in FC(F)F (fluoroform) 446.1